## Computed tautomers (isolated molecules, 298.15 K, from a machine-learned potential, ±0.3 kcal/mol)

tautomer A,tautomer B,ΔH (A to B) (kcal/mol),ΔG (A to B) (kcal/mol),B at equilibrium (%)
BrCONc1nnsn1,BrCON=c1nns[nH]1,15.9,15.8,<1
BrCc1nc[nH]n1,BrCc1nnc[nH]1,5.2,5.2,<1
BrCc1nc[nH]n1,BrCc1ncn[nH]1,0.0,0.1,46
BrCc1nnn[nH]1,BrCc1nn[nH]n1,-1.3,-1.4,91